Relaxed molecules: calculated positions (Å); atoms in no particular order

Positions:
H1 1.065 -0.261 2.054
C2 -0.960 -2.775 -2.028
H3 0.121 -2.746 -2.037
H4 1.975 1.773 3.178
H5 -1.390 0.366 -1.225
H6 0.728 -1.475 -0.038
C7 -1.713 -1.709 -1.369
H8 -2.733 -1.553 -1.705
C9 1.742 2.947 0.007
C10 -1.103 -0.524 -0.656
C11 0.428 -0.574 -0.572
C12 1.766 1.764 2.118
O13 -1.542 -2.995 -0.738
H14 0.834 -0.636 -1.583
H15 -1.395 -2.249 1.177
H16 1.939 3.855 -0.545
O17 -1.304 -1.401 1.624
C18 1.003 0.637 0.111
C19 1.268 0.633 1.482
H20 1.051 1.824 -1.676
C21 1.246 1.805 -0.611
F22 2.477 3.999 1.974
H23 -2.839 -0.429 0.620
H24 -1.482 0.553 1.177
H25 -1.427 -3.331 -2.831
C26 1.993 2.901 1.366
C27 -1.748 -0.401 0.726

Bonds of each atom but hydrogen, with their lengths:
C2: H3 1.081, C7 1.462, O13 1.432, H25 1.083
C7: C2 1.462, H8 1.085, C10 1.512, O13 1.443
C9: H16 1.081, C21 1.390, C26 1.383
C10: H5 1.095, C7 1.512, C11 1.534, C27 1.530
C11: H6 1.089, C10 1.534, H14 1.091, C18 1.505
C12: H4 1.080, C19 1.390, C26 1.382
O13: C2 1.432, C7 1.443
O17: H15 0.963, C27 1.415
C18: C11 1.505, C19 1.396, C21 1.394
C19: H1 1.081, C12 1.390, C18 1.396
C21: C9 1.390, C18 1.394, H20 1.083
F22: C26 1.345
C26: C9 1.383, C12 1.382, F22 1.345
C27: C10 1.530, O17 1.415, H23 1.096, H24 1.088

Aromatic bonds: C9:C21, C9:C26, C12:C19, C12:C26, C18:C19, C18:C21

SMILES: OC[C@@H](Cc1ccc(F)cc1)[C@H]1CO1

Atoms in the order of the SMILES: O17, C27, C10, C11, C18, C21, C9, C26, F22, C12, C19, C7, C2, O13


Positions:
H1 0.770 1.451 3.452
C2 -0.287 0.236 2.095
H3 -0.129 -2.901 1.264
H4 -0.485 0.391 -3.187
H5 1.815 2.138 -2.460
C6 -0.736 -0.787 -1.448
C7 -0.639 -2.064 0.793
O8 0.931 -2.433 -0.996
C9 0.126 -0.013 -2.381
C10 -0.072 1.513 2.765
H11 1.818 0.895 -0.394
C12 -0.474 -0.828 1.556
H13 -0.956 1.805 3.330
H14 0.139 2.294 2.037
H15 -0.040 2.328 -0.928
Si16 0.977 1.416 -1.485
C17 -0.033 -1.841 -0.578
H18 -1.698 -2.293 0.679
O19 -1.935 -0.649 -1.334
H20 0.910 -0.658 -2.780

Bonds of each atom but hydrogen, with their lengths:
C2: C10 1.458, C12 1.207
C6: C9 1.487, C17 1.537, O19 1.212
C7: H3 1.087, C12 1.462, C17 1.515, H18 1.089
O8: C17 1.206
C9: H4 1.089, C6 1.487, Si16 1.889, H20 1.091
C10: H1 1.088, C2 1.458, H13 1.089, H14 1.088
C12: C2 1.207, C7 1.462
Si16: H5 1.475, C9 1.889, H11 1.473, H15 1.475
C17: C6 1.537, C7 1.515, O8 1.206
O19: C6 1.212

Double bonds: C6=O19, O8=C17
Triple bond: C2#C12

SMILES: CC#CCC(=O)C(=O)C[SiH3]

Atoms in the order of the SMILES: C10, C2, C12, C7, C17, O8, C6, O19, C9, Si16